## Computed conformers (isolated molecules, atoms numbered as in the SMILES, hydrogens last, ±0.1 kcal/mol)

### CC(C)(C)O/N=C(/c1ccc(C(F)F)cc1S)S(N)(=O)=O

conformer: shape, relative energy (kcal/mol)
- 1: C1-C2-O5-N6 -61°; C2-O5-N6-C7 -177°; N6-C7-C8-C9 -69°; C10-C11-C12-F13 -32°; C15-C16-S17-H35 -100°; hydrogen bond N19-H···O5 2.23 Å, 0.00
- 2: C1-C2-O5-N6 -60°; C2-O5-N6-C7 -175°; N6-C7-C8-C9 -99°; C10-C11-C12-F13 -43°; C15-C16-S17-H35 -26°; hydrogen bond N19-H···O5 2.23 Å, 0.40
- 3: C1-C2-O5-N6 -62°; C2-O5-N6-C7 -179°; N6-C7-C8-C9 67°; C10-C11-C12-F13 28°; C15-C16-S17-H35 -167°, 1.55

### CCO[C@]12CCN([C@](C)(CNO)NC)[C@H]1CCCCO2

- 1: C1-C2-O3-C4 -74°; C2-O3-C4-C5 -55°; C6-N7-C8-C9 160°; N7-C8-C10-N11 171°; C8-C10-N11-O12 65°; hydrogen bond O12-H···N13 1.91 Å, 0.00
- 2: C1-C2-O3-C4 -165°; C2-O3-C4-C5 -57°; C6-N7-C8-C9 -67°; N7-C8-C10-N11 -53°; C8-C10-N11-O12 -79°; hydrogen bond N13-H···O12 2.29 Å, 1.82
- 3: C1-C2-O3-C4 71°; C2-O3-C4-C5 -85°; C6-N7-C8-C9 -66°; N7-C8-C10-N11 -66°; C8-C10-N11-O12 -99°, 2.84
- 4: C1-C2-O3-C4 177°; C2-O3-C4-C5 -65°; C6-N7-C8-C9 -64°; N7-C8-C10-N11 -62°; C8-C10-N11-O12 173°, 5.50
- 5: C1-C2-O3-C4 174°; C2-O3-C4-C5 -68°; C6-N7-C8-C9 153°; N7-C8-C10-N11 -81°; C8-C10-N11-O12 -74°, 7.59

### CCO[C@]12CCN([C@](C)(CNO)NC)[C@@H]1CCCCO2

- 1: C1-C2-O3-C4 -170°; C2-O3-C4-C5 -60°; C6-N7-C8-C9 -28°; N7-C8-C10-N11 -174°; C8-C10-N11-O12 -94°, 0.00
- 2: C1-C2-O3-C4 -168°; C2-O3-C4-C5 -59°; C6-N7-C8-C9 79°; N7-C8-C10-N11 85°; C8-C10-N11-O12 178°, 0.22
- 3: C1-C2-O3-C4 -170°; C2-O3-C4-C5 -59°; C6-N7-C8-C9 78°; N7-C8-C10-N11 85°; C8-C10-N11-O12 173°, 1.38
- 4: C1-C2-O3-C4 117°; C2-O3-C4-C5 35°; C6-N7-C8-C9 73°; N7-C8-C10-N11 -53°; C8-C10-N11-O12 -82°, 3.30
- 5: C1-C2-O3-C4 -62°; C2-O3-C4-C5 -47°; C6-N7-C8-C9 -67°; N7-C8-C10-N11 -177°; C8-C10-N11-O12 -84°; hydrogen bond N11-H···N13 2.24 Å, 3.94

### CCO[C@]12CCN([C@@](C)(CNO)NC)[C@H]1CCCCO2

- 1: C1-C2-O3-C4 169°; C2-O3-C4-C5 -73°; C6-N7-C8-C9 62°; N7-C8-C10-N11 -180°; C8-C10-N11-O12 -163°, 0.00
- 2: C1-C2-O3-C4 -165°; C2-O3-C4-C5 -58°; C6-N7-C8-C9 -179°; N7-C8-C10-N11 -58°; C8-C10-N11-O12 178°; hydrogen bond N11-H···O3 2.07 Å, 1.40
- 3: C1-C2-O3-C4 -162°; C2-O3-C4-C5 -61°; C6-N7-C8-C9 -63°; N7-C8-C10-N11 172°; C8-C10-N11-O12 92°, 3.37
- 4: C1-C2-O3-C4 -175°; C2-O3-C4-C5 -59°; C6-N7-C8-C9 -61°; N7-C8-C10-N11 173°; C8-C10-N11-O12 -177°, 5.21
- 5: C1-C2-O3-C4 -175°; C2-O3-C4-C5 -59°; C6-N7-C8-C9 -176°; N7-C8-C10-N11 -70°; C8-C10-N11-O12 -175°, 6.65